Bonds broken and formed (calculated, isolated molecules, 298.15 K, bond dissociation enthalpies in kJ/mol, ±2 kJ/mol):

O=C1CC(=O)N(C2CC2)C(=O)N1 + chlorine, ClCl -> O=C1CC(=O)N(C2(Cl)CC2)C(=O)N1 + hydrogen chloride, Cl: ΔH -115.7 kJ/mol
  broken: C-H in O=C1CC(=O)N(C2CC2)C(=O)N1 441.4, Cl-Cl in chlorine, ClCl 242.0
  formed: C-Cl in O=C1CC(=O)N(C2(Cl)CC2)C(=O)N1 368.0, H-Cl in hydrogen chloride, Cl 431.1

O=C1CC(=O)N(CF)C(=O)N1 + hydrogen peroxide, OO -> O=C1CC(=O)N(O)C(=O)N1 + OCF: ΔH -88.6 kJ/mol
  broken: N-C in O=C1CC(=O)N(CF)C(=O)N1 451.2, O-O in hydrogen peroxide, OO 209.5
  formed: N-O in O=C1CC(=O)N(O)C(=O)N1 317.8, C-O in OCF 431.5